**Computed dissociation curves of O=CB(O)O and c1ccccc1, H···C (gas phase, molecules kept rigid in the shapes that they have in contact, zero with the same shapes far apart, ±0.4 kJ/mol)**

distance (Å): interaction energy (kJ/mol)
2.09: -11.4
2.29: -18.3
2.49: -19.9
2.69: -19.0
2.89: -17.0
3.19: -13.7
3.49: -10.7
3.99: -6.9
4.49: -4.6
5.49: -2.1
6.49: -1.0
8.49: -0.3